Effects of one substituent, calculated (isolated molecules, 298.15 K, ±0.5 kcal/mol):

**Bond dissociation enthalpy**

substituent	molecule	product	bond dissociation enthalpy (kcal/mol)
isopropenyl	C=C(C)CC(C)OC(=O)Cc1ccc(Cl)cc1	[CH2]C(CC(=C)C)OC(=O)Cc1ccc(Cl)cc1 + [H]	102.9
dimethylamino	CC(CN(C)C)OC(=O)Cc1ccc(Cl)cc1	[CH2]C(CN(C)C)OC(=O)Cc1ccc(Cl)cc1 + [H]	102.9
acetamido	CC(=O)NCC(C)OC(=O)Cc1ccc(Cl)cc1	[CH2]C(CNC(C)=O)OC(=O)Cc1ccc(Cl)cc1 + [H]	103.0
H	CC(C)OC(=O)Cc1ccc(Cl)cc1	[CH2]C(C)OC(=O)Cc1ccc(Cl)cc1 + [H]	103.0
trifluoromethyl	CC(CC(F)(F)F)OC(=O)Cc1ccc(Cl)cc1	[CH2]C(CC(F)(F)F)OC(=O)Cc1ccc(Cl)cc1 + [H]	103.6
bromo	CC(CBr)OC(=O)Cc1ccc(Cl)cc1	[CH2]C(CBr)OC(=O)Cc1ccc(Cl)cc1 + [H]	103.7

substituent	molecule	product	bond dissociation enthalpy (kcal/mol)
trimethylsilyl	C[Si](C)(C)COS(=O)(=O)O	C[Si](C)(C)C[O] + O=[S](=O)O	76.6
silyl	O=S(=O)(O)OC[SiH3]	O=[S](=O)O + [O]C[SiH3]	77.4
bromo	O=S(=O)(O)OCBr	O=[S](=O)O + [O]CBr	77.5
trifluoromethoxy	O=S(=O)(O)OCOC(F)(F)F	O=[S](=O)O + [O]COC(F)(F)F	80.3
trifluoromethyl	O=S(=O)(O)OCC(F)(F)F	O=[S](=O)O + [O]CC(F)(F)F	82.2
cyano	N#CCOS(=O)(=O)O	N#CC[O] + O=[S](=O)O	82.9
difluoromethyl	O=S(=O)(O)OCC(F)F	O=[S](=O)O + [O]CC(F)F	83.2
phenoxy	O=S(=O)(O)OCOc1ccccc1	O=[S](=O)O + [O]COc1ccccc1	83.3
nitro	O=[N+]([O-])COS(=O)(=O)O	[O]C[N+](=O)[O-] + O=[S](=O)O	83.3
4-nitrophenyl	O=[N+]([O-])c1ccc(COS(=O)(=O)O)cc1	[O]Cc1ccc([N+](=O)[O-])cc1 + O=[S](=O)O	83.6
4-pyridyl	O=S(=O)(O)OCc1ccncc1	O=[S](=O)O + [O]Cc1ccncc1	83.7
mercapto	O=S(=O)(O)OCS	O=[S](=O)O + [O]CS	83.7
4-cyanophenyl	N#Cc1ccc(COS(=O)(=O)O)cc1	N#Cc1ccc(C[O])cc1 + O=[S](=O)O	83.7
methoxy	COCOS(=O)(=O)O	COC[O] + O=[S](=O)O	83.7
chloromethyl	O=S(=O)(O)OCCCl	O=[S](=O)O + [O]CCCl	83.8
propargyl	C#CCCOS(=O)(=O)O	C#CCC[O] + O=[S](=O)O	84.0
4-(trifluoromethyl)phenyl	O=S(=O)(O)OCc1ccc(C(F)(F)F)cc1	O=[S](=O)O + [O]Cc1ccc(C(F)(F)F)cc1	84.0
acetoxy	CC(=O)OCOS(=O)(=O)O	CC(=O)OC[O] + O=[S](=O)O	84.1
methylthio	CSCOS(=O)(=O)O	CSC[O] + O=[S](=O)O	84.1
cyanomethyl	N#CCCOS(=O)(=O)O	N#CCC[O] + O=[S](=O)O	84.6
H	COS(=O)(=O)O	C[O] + O=[S](=O)O	84.7
4-chlorophenyl	O=S(=O)(O)OCc1ccc(Cl)cc1	O=[S](=O)O + [O]Cc1ccc(Cl)cc1	84.8
cyclobutyl	O=S(=O)(O)OCC1CCC1	O=[S](=O)O + [O]CC1CCC1	84.9
cyclopropyl	O=S(=O)(O)OCC1CC1	O=[S](=O)O + [O]CC1CC1	84.9
isopropyl	CC(C)COS(=O)(=O)O	CC(C)C[O] + O=[S](=O)O	85.2
4-fluorophenyl	O=S(=O)(O)OCc1ccc(F)cc1	O=[S](=O)O + [O]Cc1ccc(F)cc1	85.2
methyl	CCOS(=O)(=O)O	CC[O] + O=[S](=O)O	85.3
propynyl	CC#CCOS(=O)(=O)O	CC#CC[O] + O=[S](=O)O	85.3
phenyl	O=S(=O)(O)OCc1ccccc1	O=[S](=O)O + [O]Cc1ccccc1	85.6
fluoromethyl	O=S(=O)(O)OCCF	O=[S](=O)O + [O]CCF	85.7
carbamoyl	NC(=O)COS(=O)(=O)O	NC(=O)C[O] + O=[S](=O)O	86.3
4-methoxyphenyl	COc1ccc(COS(=O)(=O)O)cc1	COc1ccc(C[O])cc1 + O=[S](=O)O	86.4
2-thienyl	O=S(=O)(O)OCc1cccs1	O=[S](=O)O + [O]Cc1cccs1	86.6
4-aminophenyl	Nc1ccc(COS(=O)(=O)O)cc1	Nc1ccc(C[O])cc1 + O=[S](=O)O	87.0
carboxymethyl	O=C(O)CCOS(=O)(=O)O	[O]CCC(=O)O + O=[S](=O)O	88.1
dimethylamino	CN(C)COS(=O)(=O)O	CN(C)C[O] + O=[S](=O)O	88.2
2-hydroxyethyl	O=S(=O)(O)OCCCO	O=[S](=O)O + [O]CCCO	88.3
2-oxopropyl	CC(=O)CCOS(=O)(=O)O	CC(=O)CC[O] + O=[S](=O)O	88.5
oxiranyl	O=S(=O)(O)OCC1CO1	O=[S](=O)O + [O]CC1CO1	88.8
acetamido	CC(=O)NCOS(=O)(=O)O	CC(=O)NC[O] + O=[S](=O)O	89.3

**Proton affinity**

substituent	molecule	product	proton affinity (kcal/mol)
silyl	[SiH3]NC(=S)NS	[SiH3]NC(=[SH+])NS	211.4
4-nitrophenyl	O=[N+]([O-])c1ccc(NC(=S)NS)cc1	O=[N+]([O-])c1ccc(NC(=[SH+])NS)cc1	211.5
H	NC(=S)NS	NC(=[SH+])NS	212.1
4-cyanophenyl	N#Cc1ccc(NC(=S)NS)cc1	N#Cc1ccc(NC(=[SH+])NS)cc1	212.2
aminomethyl	NCNC(=S)NS	NCNC(=[SH+])NS	218.5
4-aminophenyl	Nc1ccc(NC(=S)NS)cc1	Nc1ccc(NC(=[SH+])NS)cc1	225.4